**Conformers (computed, isolated molecules, atoms numbered as in the SMILES, hydrogens last, from a machine-learned potential, ±0.1 kcal/mol)**

NC(=O)c1cc(C2CC2)n[nH]1:

conformer	shape	ΔE (kcal/mol)
1	H12-N1-C2-O3 -6°; N1-C2-C4-C5 0°; C5-C6-C7-C8 146°	0.00
2	H12-N1-C2-O3 -178°; N1-C2-C4-C5 0°; C5-C6-C7-C8 35°	0.47
3	H12-N1-C2-O3 10°; N1-C2-C4-C5 158°; C5-C6-C7-C8 148°	4.03
4	H12-N1-C2-O3 -151°; N1-C2-C4-C5 -160°; C5-C6-C7-C8 -36°	4.25

NC(=O)c1cc(CO)n[nH]1:

conformer	shape	ΔE (kcal/mol)
1	H11-N1-C2-O3 177°; N1-C2-C4-C5 -1°; C5-C6-C7-O8 63°; C6-C7-O8-H16 60°	0.00
2	H11-N1-C2-O3 0°; N1-C2-C4-C5 0°; C5-C6-C7-O8 -161°; C6-C7-O8-H16 -23°; hydrogen bond O8-H···N9 2.15 Å	0.23
3	H11-N1-C2-O3 1°; N1-C2-C4-C5 1°; C5-C6-C7-O8 1°; C6-C7-O8-H16 179°	0.96
4	H11-N1-C2-O3 9°; N1-C2-C4-C5 158°; C5-C6-C7-O8 -165°; C6-C7-O8-H16 -22°; hydrogen bond O8-H···N9 2.14 Å	4.27